Geometry, computed (gas phase, Å, at the energy minimum)

21
C7H10O2S2
C -0.495 -2.381 0.360
C -1.353 -1.596 0.042
O 2.811 -0.485 -1.485
H 1.071 1.717 -1.667
O 3.688 -0.390 0.573
H 1.268 0.357 1.071
H -3.523 1.019 0.444
H 2.200 1.750 0.567
C 0.649 1.167 -0.825
H -2.041 -0.053 -1.199
H -3.124 -0.209 1.656
C 1.713 0.845 0.202
H 0.205 0.254 -1.212
S -1.364 1.301 1.446
H -3.281 -1.162 -0.650
S -0.637 2.278 -0.180
C -2.381 -0.630 -0.336
H 4.325 -0.965 0.132
H 0.256 -3.080 0.632
C 2.764 -0.070 -0.357
C -2.749 0.334 0.786
SMILES: C#CCCSSCCC(=O)O

22
C8H12S2
H -0.656 -0.147 -0.926
H -0.069 3.007 0.743
C -1.050 -0.976 1.649
C -0.037 2.485 -1.295
H 1.757 1.466 -1.860
H 1.282 1.240 -0.178
H -0.420 2.720 -2.283
H 0.839 -3.663 0.692
H -1.383 -3.037 1.496
H -0.145 0.049 -2.607
C -0.763 -2.267 1.032
H -1.483 1.042 2.586
H -1.122 4.040 -0.374
H 1.003 -2.742 2.194
C -1.276 0.098 2.148
C 0.204 0.022 -1.572
S 1.887 -1.527 0.413
S 1.301 -1.428 -1.531
C 0.699 -2.685 1.148
H -1.037 -2.236 -0.024
C -0.434 3.216 -0.255
C 0.902 1.323 -1.197
SMILES: C#CCCSSCCC=C